Computed acidities (isolated molecules, 298.15 K, from a machine-learned potential, ±2 kJ/mol)

C#CCN(C)C(=O)C[N+](=O)[O-]:

ion formed	atom	deprotonation enthalpy (kJ/mol)
C#CCN(C)C(=O)[CH-][N+](=O)[O-]	C	1412.8
[C-]#CCN(C)C(=O)C[N+](=O)[O-]	C	1510.4

C=C(C)CC(=O)N(C)CC(F)(F)F:

ion formed	atom	deprotonation enthalpy (kJ/mol)
C=C(C)[CH-]C(=O)N(C)CC(F)(F)F	C	1488.4

C=C(C)CC(=O)N(C)CCN:

ion formed	atom	deprotonation enthalpy (kJ/mol)
C=C(C)[CH-]C(=O)N(C)CCN	C	1502.9
C=C(C)CC(=O)N(C)CC[NH-]	N	1610.0

C=C(C)CN(C)C(C)=O:

ion formed	atom	deprotonation enthalpy (kJ/mol)
C=C(C)CN(C)C([CH2-])=O	C	1561.1

C=CCC(=O)N(C)C:

ion formed	atom	deprotonation enthalpy (kJ/mol)
C=C[CH-]C(=O)N(C)C	C	1505.0

C=CCC(=O)N(C)CC:

ion formed	atom	deprotonation enthalpy (kJ/mol)
C=C[CH-]C(=O)N(C)CC	C	1505.3

C=CCC(=O)N(C)CC(=O)O:

ion formed	atom	deprotonation enthalpy (kJ/mol)
C=CCC(=O)N(C)CC(=O)[O-]	O	1395.5
C=C[CH-]C(=O)N(C)CC(=O)O	C	1427.0
C=CCC(=O)N(C)[CH-]C(=O)O	C	1480.7

C=CCC(=O)N(C)CC(C)(C)C:

ion formed	atom	deprotonation enthalpy (kJ/mol)
C=C[CH-]C(=O)N(C)CC(C)(C)C	C	1505.1

C=CCC(=O)N(C)CC(C)=O:

ion formed	atom	deprotonation enthalpy (kJ/mol)
C=C[CH-]C(=O)N(C)CC(C)=O	C	1492.6
C=CCC(=O)N(C)[CH-]C(C)=O	C	1493.8
C=CCC(=O)N(C)CC([CH2-])=O	C	1500.9

C=CCC(=O)N(C)CC(N)=O:

ion formed	atom	deprotonation enthalpy (kJ/mol)
C=C[CH-]C(=O)N(C)CC(N)=O	C	1460.5
C=CCC(=O)N(C)CC([NH-])=O	N	1469.4
C=CCC(=O)N(C)[CH-]C(N)=O	C	1511.4

C=CCC(=O)N(C)CCC:

ion formed	atom	deprotonation enthalpy (kJ/mol)
C=C[CH-]C(=O)N(C)CCC	C	1507.1

C=CCC(=O)N(C)CCN:

ion formed	atom	deprotonation enthalpy (kJ/mol)
C=C[CH-]C(=O)N(C)CCN	C	1489.3
C=CCC(=O)N(C)CC[NH-]	N	1615.6